## Isomers (computed, isolated molecules, 298.15 K)

### C6H8O (±0.014 eV)

isomer	ΔH relative to the lowest isomer listed (eV)
C=C(C)C(C)=C=O	0.000
O=C/C=C/C1CC1	0.436
C#CC/C(C)=C/O	1.124
C#CCCOC=C	1.547

### C2H3N3O4 (±0.018 eV)

isomer	ΔH relative to the lowest isomer listed (eV)
O=CNC(=O)N[N+](=O)[O-]	0.000
O=[N+]([O-])/C=N\C[N+](=O)[O-]	3.757

### C14H19ClN6O2 (±0.04 eV)

isomer	ΔH relative to the lowest isomer listed (eV)
O=C(Nc1cnc[nH]1)[C@H]1CCOC[C@@H]1CCCn1cc(Cl)nn1	0.000
N[C@H](Cc1ccc[nH]1)[C@H]1[C@H](CC(=O)c2nn[nH]n2)COC[C@H]1Cl	0.728

### C10H10Cl2O (±0.02 eV)

isomer	ΔH relative to the lowest isomer listed (eV)
O/C(=C\c1ccc(Cl)cc1)CCCl	0.000
ClCCO/C=C/c1ccc(Cl)cc1	0.603
Clc1ccc(C[C@H](Cl)[C@H]2CO2)cc1	0.827

### C15H21NO2 (±0.012 eV)

isomer	ΔH relative to the lowest isomer listed (eV)
CC(=O)N[C@H](CCc1ccccc1)[C@H]1CCOC1	0.000
CC(=O)N[C@H](CCc1ccccc1)[C@@H]1CCOC1	0.057

### C14H20F2N4O2 (±0.014 eV)

isomer	ΔH relative to the lowest isomer listed (eV)
COC(=O)C(F)(F)c1nc(C(C)C)n(/C=C/[C@H]2CCCN2)n1	0.000
COC(=O)C(F)(F)c1nc(C(C)C)n(/C=C\[C@H]2CCCN2)n1	0.058

### C7H17NOSi (±0.009 eV)

isomer	ΔH relative to the lowest isomer listed (eV)
C[Si](C)(C)[C@H]1CCO[C@@H]1N	0.000
C[Si](C)(C)[C@H]1CCO[C@H]1N	0.018

### C14H17ClN4S (±0.04 eV)

isomer	ΔH relative to the lowest isomer listed (eV)
C=C[C@H]1NCC[C@@H]1N(C)Cc1cc(Cl)c2nnsc2c1	0.000
C=CC[C@](C)(C[C@H](Cl)Sc1ccc[nH]1)c1cncnn1	0.004